# Proton affinities (calculated, isolated molecules, 298.15 K, from a machine-learned potential, ±1.8 kJ/mol)

## COC(=O)C1C=C1

ion formed: atom | proton affinity (kJ/mol)
- COC(=[OH+])C1C=C1: O | 859.2
- C[OH+]C(=O)C1C=C1: O | 768.3

## COC1=CC1C(N)=O

- COC1=CC1C(N)=[OH+]: O | 918.0

## COC1=CC1CCl

- C[OH+]C1=CC1CCl: O | 747.0

## COCC1=CC1N

- COCC1=CC1[NH3+]: N | 952.9

## COCC1C=C1

- C[OH+]CC1C=C1: O | 830.3

## CS(=O)(=O)C1=CC1

- CS(=O)(=[OH+])C1=CC1: O | 800.9

## CS(=O)(=O)C1=CC1N

- CS(=O)(=O)C1=CC1[NH3+]: N | 904.2

## CS(=O)(=O)C1C=C1

- CS(=O)(=[OH+])C1C=C1: O | 821.6

## CS(=O)C1=CC1

- CS(=[OH+])C1=CC1: O | 879.3

## CS(=O)C1=CC1C(F)F

- CS(=[OH+])C1=CC1C(F)F: O | 869.8

## CSC1=CC1

- C[SH+]C1=CC1: S | 794.1

## CSC1C=C1CCl

- C[SH+]C1C=C1CCl: S | 867.9